Reaction thermochemistry, computed (gas phase, 298.15 K, ±0.6 kcal/mol):

reaction,type,heat of reaction (kcal/mol),Gibbs energy of reaction (kcal/mol)
SCCc1cccc(Cl)c1 + C (methane) = CCS + Cc1cccc(Cl)c1,exchange of groups with methane,3.3,0.3